Molecules relaxed and distorted: calculated positions (Å); atoms in the order of the SMILES, hydrogens last

C=C(C#CC)CO/C=C\COC:

10.940 eV higher:
atom x y z
C1 0.290 1.399 -0.815
C2 1.137 0.791 0.278
C3 2.087 1.570 1.098
C4 2.977 2.061 1.766
C5 3.878 2.657 2.724
C6 1.131 -0.790 0.781
O7 -0.036 -1.217 -0.022
C8 -1.053 -1.132 0.555
C9 -2.136 -1.836 -0.029
C10 -2.315 -2.650 -1.404
O11 -2.882 -1.857 -2.436
C12 -2.435 -0.647 -2.607
H13 -0.543 1.018 -0.992
H14 0.410 2.490 -0.758
H15 3.442 3.048 3.645
H16 4.804 2.221 2.961
H17 4.221 3.586 2.334
H18 1.128 -0.809 1.703
H19 1.949 -1.063 0.354
H20 -1.200 -0.845 1.387
H21 -3.165 -1.502 0.344
H22 -2.547 -3.402 -1.410
H23 -1.189 -2.529 -1.755
H24 -2.696 0.023 -1.729
H25 -1.572 -0.801 -3.081
H26 -3.034 -0.261 -3.623

Relaxed:
atom x y z
C1 0.300 1.419 -0.477
C2 1.105 0.844 0.422
C3 2.057 1.581 1.193
C4 2.881 2.139 1.879
C5 3.866 2.845 2.692
C6 1.096 -0.640 0.700
O7 0.098 -1.341 -0.012
C8 -1.148 -1.263 0.534
C9 -2.219 -1.790 -0.057
C10 -2.205 -2.492 -1.379
O11 -3.060 -1.878 -2.332
C12 -2.584 -0.612 -2.731
H13 -0.401 0.826 -1.045
H14 0.340 2.484 -0.651
H15 3.421 3.185 3.626
H16 4.704 2.194 2.932
H17 4.250 3.714 2.162
H18 0.984 -0.807 1.775
H19 2.049 -1.071 0.398
H20 -1.206 -0.757 1.492
H21 -3.167 -1.696 0.456
H22 -2.582 -3.507 -1.271
H23 -1.183 -2.540 -1.768
H24 -2.586 0.100 -1.901
H25 -1.566 -0.684 -3.128
H26 -3.248 -0.253 -3.511

O=[N+]([O-])N1CCC(Cc2ccccc2)CC1:

0.678 eV higher:
atom x y z
O1 -0.621 1.275 4.542
N2 -0.684 1.834 3.457
O3 -1.532 2.651 3.132
N4 0.328 1.568 2.545
C5 -0.036 1.828 1.149
C6 -0.933 0.725 0.600
C7 -0.308 -0.664 0.774
C8 0.863 -0.911 -0.191
C9 0.452 -0.842 -1.636
C10 -0.345 -1.847 -2.187
C11 -0.769 -1.776 -3.508
C12 -0.399 -0.695 -4.304
C13 0.397 0.309 -3.768
C14 0.894 0.327 -2.395
C15 0.115 -0.867 2.233
C16 0.988 0.276 2.739
H17 -0.509 2.801 1.089
H18 0.910 1.876 0.611
H19 -1.888 0.764 1.130
H20 -1.142 0.919 -0.453
H21 -1.075 -1.405 0.537
H22 1.665 -0.192 -0.014
H23 1.277 -1.899 0.023
H24 -0.632 -2.693 -1.576
H25 -1.384 -2.565 -3.918
H26 -0.729 -0.639 -5.331
H27 0.694 1.150 -4.379
H28 1.444 1.017 -2.034
H29 0.655 -1.809 2.344
H30 -0.771 -0.926 2.868
H31 1.231 0.164 3.789
H32 1.920 0.341 2.179

Relaxed:
atom x y z
O1 -0.621 1.275 4.542
N2 -0.684 1.834 3.457
O3 -1.532 2.651 3.132
N4 0.328 1.568 2.545
C5 -0.036 1.828 1.149
C6 -0.933 0.725 0.600
C7 -0.308 -0.664 0.774
C8 0.863 -0.911 -0.191
C9 0.452 -0.842 -1.636
C10 -0.345 -1.847 -2.187
C11 -0.769 -1.776 -3.508
C12 -0.399 -0.695 -4.304
C13 0.397 0.309 -3.768
C14 0.819 0.233 -2.444
C15 0.115 -0.867 2.233
C16 0.988 0.276 2.739
H17 -0.509 2.801 1.089
H18 0.910 1.876 0.611
H19 -1.888 0.764 1.130
H20 -1.142 0.919 -0.453
H21 -1.075 -1.405 0.537
H22 1.665 -0.192 -0.014
H23 1.277 -1.899 0.023
H24 -0.632 -2.693 -1.576
H25 -1.384 -2.565 -3.918
H26 -0.729 -0.639 -5.331
H27 0.694 1.150 -4.379
H28 1.444 1.017 -2.034
H29 0.655 -1.809 2.344
H30 -0.771 -0.926 2.868
H31 1.231 0.164 3.789
H32 1.920 0.341 2.179

CC(=O)N/C=C\CN(C)C:

0.436 eV higher:
atom x y z
C1 -1.196 -2.324 2.096
C2 0.243 -2.157 1.684
O3 1.161 -2.817 2.120
N4 0.430 -1.262 0.660
C5 1.615 -0.966 0.124
C6 1.839 -0.099 -0.878
C7 0.733 0.670 -1.619
N8 -0.376 1.036 -0.770
C9 0.035 2.067 0.221
C10 -1.431 1.574 -1.573
H11 -1.748 -1.407 2.006
H12 -1.689 -3.119 1.514
H13 -1.215 -2.670 3.177
H14 -0.409 -0.689 0.347
H15 2.448 -1.522 0.568
H16 2.842 0.050 -1.230
H17 0.369 0.005 -2.398
H18 1.181 1.500 -2.078
H19 0.815 1.623 0.846
H20 0.392 2.936 -0.252
H21 -0.813 2.270 0.818
H22 -1.145 2.502 -2.170
H23 -2.311 1.862 -1.009
H24 -1.796 0.790 -2.319

Relaxed:
atom x y z
C1 -1.204 -2.331 2.126
C2 0.224 -2.170 1.669
O3 1.141 -2.819 2.132
N4 0.396 -1.254 0.665
C5 1.640 -0.968 0.117
C6 1.832 -0.095 -0.878
C7 0.754 0.658 -1.606
N8 -0.381 1.044 -0.765
C9 0.026 2.031 0.225
C10 -1.444 1.586 -1.595
H11 -1.767 -1.404 2.040
H12 -1.690 -3.087 1.508
H13 -1.206 -2.675 3.155
H14 -0.375 -0.686 0.331
H15 2.455 -1.508 0.576
H16 2.847 0.049 -1.221
H17 0.358 0.038 -2.415
H18 1.192 1.550 -2.082
H19 0.807 1.619 0.859
H20 0.408 2.947 -0.249
H21 -0.830 2.296 0.845
H22 -1.119 2.480 -2.149
H23 -2.292 1.861 -0.970
H24 -1.770 0.837 -2.314

Br[C@H]1C[C@H]1[C@@H]1CO1:

Relaxed:
atom x y z
Br1 -1.598 -1.592 -1.798
C2 -0.367 -0.136 -1.711
C3 -0.757 1.115 -0.997
C4 0.316 0.218 -0.424
C5 0.037 -0.523 0.830
C6 0.857 -0.306 2.018
O7 1.021 -1.481 1.220
H8 0.201 -0.065 -2.623
H9 -1.711 1.106 -0.490
H10 -0.474 2.062 -1.433
H11 1.344 0.537 -0.526
H12 -0.985 -0.858 0.964
H13 1.680 0.397 1.968
H14 0.435 -0.475 3.001

0.274 eV higher:
atom x y z
Br1 -1.598 -1.592 -1.798
C2 -0.367 -0.136 -1.711
C3 -0.757 1.115 -0.997
C4 0.316 0.218 -0.424
C5 -0.045 -0.550 0.840
C6 0.857 -0.306 2.018
O7 1.021 -1.481 1.220
H8 0.201 -0.065 -2.623
H9 -1.711 1.106 -0.490
H10 -0.474 2.062 -1.433
H11 1.344 0.537 -0.526
H12 -0.985 -0.858 0.964
H13 1.680 0.397 1.968
H14 0.435 -0.475 3.001

C=C(C)C/C(=N/CBr)OC:

Relaxed:
atom x y z
C1 0.221 -2.541 0.971
C2 0.126 -1.629 0.001
C3 -0.952 -1.663 -1.039
C4 1.144 -0.518 -0.126
C5 0.508 0.832 -0.304
N6 0.452 1.346 -1.469
C7 -0.201 2.611 -1.596
Br8 -2.161 2.409 -1.615
O9 -0.055 1.459 0.747
C10 0.104 0.929 2.063
H11 1.006 -2.495 1.714
H12 -0.480 -3.361 1.036
H13 -1.580 -0.772 -0.982
H14 -1.581 -2.542 -0.919
H15 -0.520 -1.666 -2.040
H16 1.821 -0.528 0.728
H17 1.731 -0.678 -1.031
H18 -0.003 3.301 -0.780
H19 0.027 3.052 -2.557
H20 -0.483 1.577 2.704
H21 -0.269 -0.090 2.124
H22 1.148 0.966 2.372

0.911 eV higher:
atom x y z
C1 0.201 -2.597 1.009
C2 0.154 -1.673 -0.005
C3 -0.956 -1.713 -1.053
C4 1.138 -0.486 -0.141
C5 0.443 0.800 -0.277
N6 0.410 1.337 -1.531
C7 -0.224 2.589 -1.543
Br8 -2.203 2.364 -1.611
O9 -0.079 1.439 0.748
C10 0.055 0.936 2.041
H11 1.020 -2.544 1.759
H12 -0.544 -3.378 0.996
H13 -1.589 -0.828 -0.978
H14 -1.564 -2.533 -1.009
H15 -0.510 -1.633 -2.096
H16 1.823 -0.492 0.742
H17 1.709 -0.665 -1.039
H18 -0.050 3.295 -0.740
H19 0.042 3.150 -2.522
H20 -0.510 1.500 2.694
H21 -0.241 -0.017 2.117
H22 1.142 0.972 2.345

Cc1ccc([C@H](O)/C=C/C(=O)S)cc1:

Relaxed:
atom x y z
C1 4.112 1.480 0.098
C2 2.690 1.054 0.329
C3 2.219 -0.167 -0.161
C4 0.915 -0.577 0.070
C5 0.046 0.226 0.809
C6 -1.376 -0.226 1.061
O7 -1.428 -1.518 1.644
C8 -2.155 -0.252 -0.214
C9 -2.725 -1.342 -0.729
C10 -3.466 -1.252 -2.005
O11 -3.599 -0.251 -2.664
S12 -4.168 -2.825 -2.486
C13 0.505 1.443 1.299
C14 1.812 1.854 1.057
H15 4.508 1.044 -0.816
H16 4.748 1.159 0.923
H17 4.188 2.563 0.023
H18 2.884 -0.798 -0.737
H19 0.561 -1.521 -0.323
H20 -1.851 0.506 1.725
H21 -0.801 -1.533 2.370
H22 -2.239 0.689 -0.746
H23 -2.667 -2.297 -0.227
H24 -4.709 -2.339 -3.609
H25 -0.161 2.076 1.870
H26 2.154 2.807 1.440

1.721 eV higher:
atom x y z
C1 4.132 1.497 0.112
C2 2.620 1.060 0.211
C3 2.229 -0.166 -0.181
C4 0.893 -0.636 0.046
C5 0.046 0.212 0.798
C6 -1.428 -0.248 1.003
O7 -1.422 -1.499 1.665
C8 -2.206 -0.242 -0.179
C9 -2.816 -1.353 -0.763
C10 -3.441 -1.199 -2.010
O11 -3.649 -0.264 -2.668
S12 -4.113 -2.840 -2.501
C13 0.431 1.447 1.224
C14 1.894 1.793 1.068
H15 4.502 1.057 -0.855
H16 4.711 1.196 0.929
H17 4.236 2.538 0.058
H18 2.856 -0.808 -0.673
H19 0.537 -1.539 -0.343
H20 -1.857 0.459 1.675
H21 -0.785 -1.530 2.372
H22 -2.237 0.729 -0.652
H23 -2.724 -2.340 -0.273
H24 -4.710 -2.391 -3.578
H25 -0.104 2.038 1.855
H26 2.112 2.759 1.528